One bond to hydrogen stretched or pressed: calculated positions (Å) and forces (eV/Å, ±0.009); atoms in the order of the SMILES, hydrogens last

| molecule | bond | relaxed length (Å) | length (Å) | force on H, away from its neighbour (eV/Å) | energy above the relaxed shape (eV) |
| --- | --- | --- | --- | --- | --- |
| CS(=O)(=O)CC(=O)C[C@@H](O)S | C1–H12 | 1.087 | 1.304 | -4.097 | 0.546 |
| O=C(CO)O/N=C/c1ccncc1 | C3–H14 | 1.091 | 1.200 | -2.579 | 0.156 |
| COC(=O)[C@@H]1CCN1 | C5–H12 | 1.089 | 1.198 | -2.598 | 0.157 |
| C=C[C@@H](O/C=C\CO)C(F)(F)F | C3–H16 | 1.096 | 1.206 | -2.517 | 0.153 |

CS(=O)(=O)CC(=O)C[C@@H](O)S

C1: at (-1.879, 1.517, 0.975); force (-0.442, 3.173, -1.639)
S2: at (-0.234, 1.427, 1.596); force (0.038, 0.288, -0.071)
O3: at (0.009, 2.561, 2.434); force (0.005, -0.066, -0.005)
O4: at (-0.013, 0.101, 2.100); force (-0.050, -0.039, 0.003)
C5: at (0.782, 1.628, 0.137); force (0.033, -0.019, 0.010)
C6: at (0.506, 0.555, -0.897); force (-0.025, 0.036, -0.012)
O7: at (-0.231, 0.789, -1.828); force (0.017, -0.010, 0.007)
C8: at (1.183, -0.776, -0.705); force (0.017, -0.032, -0.020)
C9: at (0.388, -1.931, -1.279); force (0.002, 0.026, -0.031)
O10: at (1.234, -3.054, -1.228); force (-0.002, -0.016, 0.005)
S11: at (-1.188, -2.192, -0.410); force (-0.009, 0.001, 0.000)
H12: at (-2.047, 2.664, 0.377); force (0.523, -3.605, 1.875)
H13: at (-2.055, 0.683, 0.301); force (-0.027, 0.111, -0.129)
H14: at (-2.520, 1.447, 1.851); force (-0.055, 0.155, -0.038)
H15: at (1.800, 1.579, 0.527); force (-0.015, -0.005, -0.006)
H16: at (0.575, 2.613, -0.273); force (-0.007, -0.003, 0.005)
H17: at (2.148, -0.730, -1.221); force (-0.017, -0.001, 0.009)
H18: at (1.387, -0.951, 0.350); force (0.002, 0.004, 0.010)
H19: at (0.082, -1.702, -2.303); force (0.003, -0.003, 0.023)
H20: at (0.707, -3.831, -1.426); force (0.005, 0.008, 0.001)
H21: at (-0.664, -2.207, 0.823); force (0.005, -0.002, 0.003)

O=C(CO)O/N=C/c1ccncc1

O1: at (-0.187, 3.930, 1.915); force (0.008, -0.037, 0.009)
C2: at (-0.203, 2.753, 1.691); force (-0.096, -0.021, -0.047)
C3: at (-0.479, 1.719, 2.756); force (-1.863, -1.193, -0.477)
O4: at (-0.682, 2.351, 3.986); force (0.011, -0.117, -0.109)
O5: at (0.040, 2.335, 0.419); force (-0.002, -0.003, 0.035)
N6: at (-0.013, 0.931, 0.294); force (0.016, 0.013, -0.002)
C7: at (0.232, 0.613, -0.917); force (0.008, 0.003, -0.035)
C8: at (0.235, -0.794, -1.322); force (0.014, 0.010, -0.031)
C9: at (-0.024, -1.835, -0.430); force (-0.007, -0.016, -0.027)
C10: at (-0.005, -3.135, -0.910); force (0.006, -0.024, -0.003)
N11: at (0.250, -3.460, -2.184); force (0.004, 0.005, 0.036)
C12: at (0.501, -2.458, -3.024); force (0.001, 0.014, -0.028)
C13: at (0.506, -1.118, -2.647); force (-0.016, -0.021, 0.044)
H14: at (-1.442, 1.080, 2.433); force (2.080, 1.378, 0.653)
H15: at (0.365, 1.028, 2.805); force (-0.134, -0.047, -0.015)
H16: at (-0.604, 3.299, 3.827); force (-0.020, 0.034, -0.027)
H17: at (0.439, 1.379, -1.660); force (-0.006, -0.010, 0.014)
H18: at (-0.238, -1.633, 0.608); force (-0.004, 0.008, 0.024)
H19: at (-0.204, -3.963, -0.242); force (-0.001, 0.014, -0.013)
H20: at (0.708, -2.734, -4.050); force (-0.002, -0.003, 0.008)
H21: at (0.715, -0.348, -3.376); force (0.003, 0.016, -0.011)

COC(=O)[C@@H]1CCN1

C1: at (0.841, 1.393, 2.415); force (0.002, -0.005, 0.007)
O2: at (-0.143, 0.801, 1.559); force (0.010, 0.003, -0.004)
C3: at (0.202, 0.751, 0.265); force (-0.170, 0.043, 0.050)
O4: at (1.246, 1.171, -0.168); force (0.033, -0.004, -0.030)
C5: at (-0.876, 0.093, -0.561); force (-2.072, 0.939, 0.394)
C6: at (-0.803, -1.452, -0.484); force (-0.095, 0.020, -0.006)
C7: at (-0.054, -1.367, -1.827); force (-0.002, 0.021, 0.047)
N8: at (-0.559, 0.019, -1.992); force (-0.041, 0.021, 0.088)
H9: at (1.066, 2.405, 2.089); force (-0.006, -0.004, 0.006)
H10: at (0.401, 1.395, 3.406); force (0.007, 0.001, -0.011)
H11: at (1.754, 0.804, 2.402); force (0.006, 0.003, 0.002)
H12: at (-1.929, 0.598, -0.293); force (2.308, -1.062, -0.544)
H13: at (-0.277, -1.877, 0.365); force (0.009, -0.001, 0.022)
H14: at (-1.786, -1.904, -0.575); force (0.028, 0.007, -0.003)
H15: at (1.029, -1.420, -1.699); force (-0.007, 0.003, -0.007)
H16: at (-0.364, -2.050, -2.614); force (-0.007, -0.009, -0.009)
H17: at (0.156, 0.683, -2.262); force (-0.004, 0.024, -0.004)

C=C[C@@H](O/C=C\CO)C(F)(F)F

C1: at (-1.741, -0.794, -2.234); force (-0.008, -0.014, 0.011)
C2: at (-1.180, -1.704, -1.444); force (0.093, 0.008, -0.016)
C3: at (-0.117, -1.381, -0.438); force (1.852, -0.988, -0.560)
O4: at (0.093, 0.004, -0.367); force (0.050, -0.171, -0.053)
C5: at (1.365, 0.405, -0.049); force (0.057, -0.001, 0.011)
C6: at (1.623, 1.629, 0.403); force (-0.039, 0.025, 0.001)
C7: at (0.587, 2.660, 0.714); force (0.024, -0.024, 0.029)
O8: at (0.661, 3.080, 2.073); force (-0.006, 0.008, 0.004)
C9: at (-0.507, -1.899, 0.945); force (0.193, -0.065, -0.030)
F10: at (-1.629, -1.347, 1.392); force (-0.028, 0.017, -0.018)
F11: at (0.455, -1.642, 1.837); force (-0.010, 0.007, 0.013)
F12: at (-0.681, -3.225, 0.911); force (-0.027, -0.005, 0.001)
H13: at (-2.498, -1.082, -2.949); force (0.005, 0.002, 0.010)
H14: at (-1.458, 0.246, -2.179); force (0.005, 0.003, -0.002)
H15: at (-1.469, -2.745, -1.497); force (0.005, 0.002, 0.006)
H16: at (0.905, -1.954, -0.722); force (-2.143, 1.167, 0.617)
H17: at (2.141, -0.330, -0.229); force (-0.035, 0.016, 0.004)
H18: at (2.657, 1.881, 0.587); force (0.020, 0.005, 0.000)
H19: at (-0.407, 2.283, 0.474); force (-0.012, -0.007, -0.007)
H20: at (0.759, 3.561, 0.129); force (-0.003, 0.014, -0.014)
H21: at (0.534, 2.303, 2.621); force (0.003, 0.000, -0.004)